Computed positions (Å), relaxed molecules. Atoms in no particular order

21
C7H12N2
H -1.932 2.518 -0.594
C -0.952 2.127 -0.332
H -0.961 -2.215 -0.375
H -0.087 -1.156 1.646
C 1.386 0.395 1.402
H -1.531 -1.198 -2.608
H 0.166 -0.873 -2.891
H 1.455 1.409 1.012
H -0.730 0.466 1.818
C -0.041 -0.146 1.238
C 1.801 0.407 2.805
C -0.278 -1.528 -0.884
H -0.215 2.790 -0.787
C -0.524 -1.540 -2.379
H 2.090 -0.218 0.839
H -0.839 2.174 0.753
N 2.099 0.407 3.921
C -0.423 -0.180 -0.228
H 0.725 -1.905 -0.655
H -0.397 -2.546 -2.775
N -0.810 0.811 -0.924

Bonds of each atom but hydrogen, with their lengths:
C2: H1 1.087, H13 1.091, H16 1.092, N21 1.450
C5: H8 1.089, C10 1.535, C11 1.463, H15 1.090
C10: H4 1.090, C5 1.535, H9 1.089, C18 1.515
C11: C5 1.463, N17 1.155
C12: H3 1.094, C14 1.515, C18 1.506, H19 1.096
C14: H6 1.088, H7 1.088, C12 1.515, H20 1.089
N17: C11 1.155
C18: C10 1.515, C12 1.506, N21 1.271
N21: C2 1.450, C18 1.271

Double bond: C18=N21
Triple bond: C11#N17

C18=N21 Z: C10 and C2 on the same side

SMILES: CC/C(CCC#N)=N/C

Atoms in the order of the SMILES: C14, C12, C18, C10, C5, C11, N17, N21, C2

---

21
C6H12O3
H 2.144 2.434 -1.289
H -2.771 -1.106 2.448
H -0.442 1.216 1.131
H -2.497 -0.838 0.216
H 1.633 2.085 -3.030
H 0.292 -2.377 -0.470
C -0.808 0.460 0.436
H 2.280 -0.886 -0.277
H -0.948 0.938 -0.534
H -0.200 -1.266 2.040
O -1.978 -0.622 2.217
H 1.948 0.706 0.392
O 0.617 -1.179 1.530
C -2.144 -0.070 0.903
C 1.748 1.735 -2.014
C 1.564 -0.058 -0.285
H -2.871 0.744 0.936
C 0.266 -0.614 0.295
H 1.023 -0.186 -2.416
C 1.422 0.490 -1.668
O -0.278 -1.609 -0.559

Bonds of each atom but hydrogen, with their lengths:
C7: H3 1.090, H9 1.090, C14 1.511, C18 1.525
O11: H2 0.957, C14 1.435
O13: H10 0.967, C18 1.403
C14: H4 1.089, C7 1.511, O11 1.435, H17 1.092
C15: H1 1.082, H5 1.081, C20 1.333
C16: H8 1.095, H12 1.091, C18 1.527, C20 1.494
C18: C7 1.525, O13 1.403, C16 1.527, O21 1.420
C20: C15 1.333, C16 1.494, H19 1.084
O21: H6 0.961, C18 1.420

Double bond: C15=C20

SMILES: C=CCC(O)(O)CCO

Atoms in the order of the SMILES: C15, C20, C16, C18, O13, O21, C7, C14, O11

---

33
C13H17NOS
H 1.766 0.750 0.786
H 0.714 1.430 -2.307
C 1.006 0.406 -2.072
H 0.282 -2.206 2.134
C 0.964 -2.403 -1.806
H -2.801 2.439 1.578
H -1.444 -2.574 2.381
H -0.949 -0.325 -1.623
C 0.472 -1.582 -0.652
H 0.207 -0.274 -3.957
O -0.494 -3.966 0.124
C -0.770 2.436 2.275
H 1.325 2.216 2.696
C -1.540 1.238 0.321
C 0.516 1.946 2.029
C -0.005 -0.189 -1.085
H 1.946 -0.119 -3.941
C -0.265 0.739 0.075
C -0.732 -1.986 1.807
H -1.838 3.810 3.318
C -1.797 2.072 1.405
H -2.355 0.962 -0.336
C 1.218 -1.893 -3.012
H -0.958 -0.926 1.894
H -0.234 3.730 3.744
H 1.542 -2.560 -3.802
H 1.084 -3.461 -1.618
S -0.915 -2.541 0.109
H 1.987 0.451 -1.593
H 1.245 -1.516 0.120
C 0.759 1.115 0.946
C 1.094 -0.435 -3.337
N -1.029 3.218 3.402

Bonds of each atom but hydrogen, with their lengths:
C3: H2 1.090, C16 1.533, H29 1.093, C32 1.522
C5: C9 1.499, C23 1.334, H27 1.081
C9: C5 1.499, C16 1.535, S28 1.850, H30 1.094
O11: S28 1.486
C12: C15 1.398, C21 1.394, N33 1.396
C14: C18 1.391, C21 1.392, H22 1.083
C15: C12 1.398, H13 1.083, C31 1.387
C16: C3 1.533, H8 1.095, C9 1.535, C18 1.508
C18: C14 1.391, C16 1.508, C31 1.396
C19: H4 1.088, H7 1.087, H24 1.087, S28 1.796
C21: H6 1.083, C12 1.394, C14 1.392
C23: C5 1.334, H26 1.083, C32 1.499
S28: C9 1.850, O11 1.486, C19 1.796
C31: H1 1.083, C15 1.387, C18 1.396
C32: C3 1.522, H10 1.094, H17 1.091, C23 1.499
N33: C12 1.396, H20 1.006, H25 1.006

Double bonds: C5=C23, O11=S28
Aromatic bonds: C12:C15, C12:C21, C14:C18, C14:C21, C15:C31, C18:C31

SMILES: C[S@](=O)[C@H]1C=CCC[C@@H]1c1ccc(N)cc1

Atoms in the order of the SMILES: C19, S28, O11, C9, C5, C23, C32, C3, C16, C18, C31, C15, C12, N33, C21, C14

---

27
C11H12N2O2
C 1.999 -2.095 -1.243
C -2.233 1.518 1.948
H -0.242 -0.526 3.509
N -1.997 1.300 0.541
H -0.242 2.061 -2.090
H 3.434 -0.686 -0.491
H -1.161 -1.340 -2.188
H 1.883 1.241 -0.646
H 0.061 1.179 3.089
O -1.844 0.433 2.744
C 0.262 0.081 -1.434
H -1.620 0.959 -1.968
C 1.562 0.256 -0.956
O -0.137 2.597 0.404
H -0.045 -0.049 1.812
C -0.157 -1.194 -1.813
C 0.702 -2.281 -1.721
N 3.614 -4.114 -1.069
H -3.298 1.643 2.118
H -2.523 0.575 0.087
H 0.376 -3.267 -2.018
H -1.693 2.426 2.218
C -0.906 1.802 -0.103
C 2.428 -0.821 -0.859
C -0.437 0.257 2.784
C -0.681 1.257 -1.503
C 2.892 -3.211 -1.147

Bonds of each atom but hydrogen, with their lengths:
C1: C17 1.395, C24 1.398, C27 1.433
C2: N4 1.443, O10 1.401, H19 1.086, H22 1.090
N4: C2 1.443, H20 1.004, C23 1.363
O10: C2 1.401, C25 1.419
C11: C13 1.396, C16 1.395, C26 1.509
C13: H8 1.081, C11 1.396, C24 1.385
O14: C23 1.217
C16: H7 1.082, C11 1.395, C17 1.388
C17: C1 1.395, C16 1.388, H21 1.080
N18: C27 1.159
C23: N4 1.363, O14 1.217, C26 1.519
C24: C1 1.398, H6 1.080, C13 1.385
C25: H3 1.085, H9 1.091, O10 1.419, H15 1.092
C26: H5 1.088, C11 1.509, H12 1.089, C23 1.519
C27: C1 1.433, N18 1.159

Double bond: O14=C23
Triple bond: N18#C27
Aromatic bonds: C1:C17, C1:C24, C11:C13, C11:C16, C13:C24, C16:C17

SMILES: COCNC(=O)Cc1ccc(C#N)cc1

Atoms in the order of the SMILES: C25, O10, C2, N4, C23, O14, C26, C11, C13, C24, C1, C27, N18, C17, C16